Tautomers (calculated, gas phase, 298.15 K, ±0.5 kcal/mol)

tautomer A: tautomer B | ΔH (A to B) (kcal/mol) | ΔG (A to B) (kcal/mol) | B at equilibrium (%)
N=C(O)c1ncccc1Br: NC(=O)c1ncccc1Br | -11.8 | -12.3 | >99
N=C(O)c1ncccc1C1CC1: NC(=O)c1ncccc1C1CC1 | -11.2 | -11.7 | >99
N=C(O)c1ncccc1Cc1ccccc1: NC(=O)c1ncccc1Cc1ccccc1 | -11.7 | -12.5 | >99
N=C(O)c1ncccc1Cl: NC(=O)c1ncccc1Cl | -11.6 | -12.0 | >99
N=C(O)C1N=CC=CC1=N: NC(=O)c1ncccc1N | -46.2 | -46.3 | >99
N=C(O)C1=NC=CCC1=N: NC(=O)c1ncccc1N | -44.7 | -44.6 | >99
N=C1CC=CN=C1C(N)=O: NC(=O)c1ncccc1N | -34.5 | -33.8 | >99
N=C(O)c1ncccc1[N+](=O)[O-]: NC(=O)c1ncccc1[N+](=O)[O-] | -11.9 | -12.4 | >99
NCc1ccc[nH]c1=O: NCc1cccnc1O | 1.0 | 1.0 | 16
NCc1ccc[nH]c1=S: NCc1cccnc1S | 0.6 | 0.0 | 49